Tautomers (computed, gas phase, 298.15 K, ±2 kJ/mol):

| tautomer A | tautomer B | ΔH (A to B) (kJ/mol) | ΔG (A to B) (kJ/mol) |
| --- | --- | --- | --- |
| C=C(O)c1ccnc(C=O)c1 | CC(=O)c1ccnc(C=O)c1 | -45 | -46 |